Dissociation curves (calculated, gas phase, molecules kept rigid in the shapes that they have in contact, zero with the same shapes far apart, ±0.4 kJ/mol)

CO and CF, O···C

distance (Å)	energy (kJ/mol)
2.81	-4.1
3.01	-15.2
3.21	-17.5
3.41	-16.3
3.61	-14.0
3.91	-10.5
4.21	-7.7
4.71	-4.7
5.21	-3.0
6.21	-1.5
7.21	-0.8
9.21	-0.3

Cc1ccccc1 and CSSC, C···S

distance (Å)	energy (kJ/mol)
3.28	-10.3
3.48	-17.5
3.68	-19.2
3.88	-18.2
4.08	-16.1
4.38	-12.6
4.68	-9.5
5.18	-5.8
5.68	-3.5
6.68	-1.5
7.68	-0.7
9.68	-0.2

C[C@@H](C=O)CF and CC(C)=O, O···C

distance (Å)	energy (kJ/mol)
2.64	-18.8
2.84	-27.9
3.04	-30.1
3.24	-28.8
3.44	-26.0
3.74	-21.0
4.04	-16.6
4.54	-11.0
5.04	-7.4
6.04	-3.6
7.04	-2.0
9.04	-0.8

CS/C=C/N and Fc1ccccc1, N···C

distance (Å)	energy (kJ/mol)
3.14	-9.6
3.34	-16.1
3.54	-17.6
3.74	-16.8
3.94	-14.9
4.24	-11.7
4.54	-8.8
5.04	-5.4
5.54	-3.4
6.54	-1.4
7.54	-0.7
9.54	-0.2

O=CC/C=N/O and CC#N, C···C

distance (Å)	energy (kJ/mol)
2.80	-15.2
3.00	-25.1
3.20	-27.4
3.40	-26.1
3.60	-23.3
3.90	-18.7
4.20	-14.5
4.70	-9.5
5.20	-6.2
6.20	-2.9
7.20	-1.6
9.20	-0.6

c1ccccc1 and C1CO1, C···C

distance (Å)	energy (kJ/mol)
3.11	-4.6
3.31	-11.2
3.51	-12.7
3.71	-11.9
3.91	-10.3
4.21	-7.8
4.51	-5.8
5.01	-3.5
5.51	-2.1
6.51	-0.9
7.51	-0.5
9.51	-0.2